Computed positions (Å) and forces (eV/Å, ±0.009), a distorted molecule. Atoms in the order of the SMILES, hydrogens last

# C/C(F)=C\C(F)(F)F

Energy above the relaxed shape: 1.50 eV

C1: at (-0.96, 0.48, 1.26); force (0.00, -0.03, 0.00)
C2: at (0.44, 0.40, 0.78); force (-0.17, 0.15, 0.06)
F3: at (1.30, 0.89, 1.69); force (-0.06, -0.14, -0.14)
C4: at (0.97, -0.05, -0.35); force (0.59, 0.05, -1.05)
C5: at (0.21, -0.65, -1.48); force (0.16, -0.06, -1.78)
F6: at (0.10, -1.98, -1.38); force (0.51, 1.21, -0.87)
F7: at (1.04, -0.33, -2.98); force (-2.40, -0.95, 4.38)
F8: at (-1.03, -0.17, -1.61); force (1.37, -0.24, -0.62)
H9: at (-1.23, 1.52, 1.41); force (0.00, 0.02, 0.00)
H10: at (-1.03, -0.03, 2.22); force (0.00, 0.00, -0.01)
H11: at (-1.65, 0.02, 0.56); force (-0.01, 0.00, 0.02)
H12: at (2.04, -0.03, -0.47); force (0.01, -0.01, 0.01)